Computed reaction thermochemistry (isolated molecules, 298.15 K, ±0.04 eV)

reaction	heat of reaction (eV)	ΔG (eV)
COc1ccc(C(N)C(=O)NCN(C)C)cc1 + chlorine (ClCl) -> COc1ccc(C(N)C(=O)NCN(C)C)c(Cl)c1 + hydrogen chloride (Cl)	-1.191	-1.179
COc1ccc(C(N)C(=O)NCN(C)C)cc1 + methane (C) -> CC(=O)NCN(C)C + COc1ccc(CN)cc1	0.347	0.142
OC(c1ccccc1)C1CCCc2ccccc21 + chlorine (ClCl) -> OC(Cl)(c1ccccc1)C1CCCc2ccccc21 + hydrogen chloride (Cl)	-1.356	-1.304
OC(c1ccccc1)C1CCCc2ccccc21 + chlorine (ClCl) -> OC(c1ccccc1)C1CCCc2c(Cl)cccc21 + hydrogen chloride (Cl)	-1.315	-1.282
CC(=O)CCNC(=O)C(N)c1ccc(F)cc1 + hydrogen ([H][H]) -> CC(O)CCNC(=O)C(N)c1ccc(F)cc1	-0.520	-0.122
CC(=O)CCNC(=O)C(N)c1ccc(F)cc1 + methylamine (CN) -> CN=C(C)CCNC(=O)C(N)c1ccc(F)cc1 + water (O)	-0.028	0.050
C=CC1CCC(C(F)F)C1=O + 1,3-butadiene (C=CC=C) -> O=C1C(C(F)F)CCC1C1CC=CCC1	-1.733	-1.085
C=CC1CCC(C(F)F)C1=O + methane (C) -> ethylene (C=C) + CC1CCC(C(F)F)C1=O	0.182	0.134
CN(C)c1ccc(C(C)(C)C)cn1 + chlorine (ClCl) -> CN(C)c1ccc(C(C)(C)C)c(Cl)n1 + hydrogen chloride (Cl)	-1.242	-1.208
CN(C)c1ccc(C(C)(C)C)cn1 + nitric acid (O[N+](=O)[O-]) -> CN(C)c1cc([N+](=O)[O-])c(C(C)(C)C)cn1 + water (O)	-1.044	-0.983
CC#CC[SiH2][Si](C)(C)C + hydrogen ([H][H]) -> CC=CC[SiH2][Si](C)(C)C	-1.630	-1.213
CC#CC[SiH2][Si](C)(C)C + chlorine (ClCl) -> CC#CC[SiH2][Si](C)(C)CCl + hydrogen chloride (Cl)	-1.153	-1.113
CS(=O)(=O)c1cc2cccc(S)c2[nH]1 + chlorine (ClCl) -> CS(=O)(=O)c1cc2ccc(Cl)c(S)c2[nH]1 + hydrogen chloride (Cl)	-1.232	-1.208
CS(=O)(=O)c1cc2cccc(S)c2[nH]1 + nitric acid (O[N+](=O)[O-]) -> CS(=O)(=O)c1cc2cc([N+](=O)[O-])cc(S)c2[nH]1 + water (O)	-1.298	-1.232
CC(C)(C)C1CC(C=O)CO1 + hydroxylamine (NO) -> CC(C)(C)C1CC(C=NO)CO1 + water (O)	-0.549	-0.489
CC(C)(C)C1CC(C=O)CO1 + chlorine (ClCl) -> CC(C)(C)C1CC(Cl)(C=O)CO1 + hydrogen chloride (Cl)	-1.277	-1.247